## Bond dissociation enthalpies, calculated (gas phase, 298.15 K, ±0.03 eV)

### CCc1ccc2ccc(-c3ccccc3)nc2c1

{"bond": "C-C", "radicals_formed": "methyl radical ([CH3]) + [CH2]c1ccc2ccc(-c3ccccc3)nc2c1", "bond_dissociation_enthalpy_ev": 3.338}
{"bond": "C-C", "radicals_formed": "ethyl radical ([CH2]C) + [c]1ccc2ccc(-c3ccccc3)nc2c1", "bond_dissociation_enthalpy_ev": 4.449}
{"bond": "C-C", "radicals_formed": "CCc1ccc2cc[c]nc2c1 + phenyl radical ([c]1ccccc1)", "bond_dissociation_enthalpy_ev": 4.910}
{"bond": "C-H", "radicals_formed": "[CH2]Cc1ccc2ccc(-c3ccccc3)nc2c1 + hydrogen atom ([H])", "bond_dissociation_enthalpy_ev": 4.404}
{"bond": "C-H", "radicals_formed": "C[CH]c1ccc2ccc(-c3ccccc3)nc2c1 + hydrogen atom ([H])", "bond_dissociation_enthalpy_ev": 3.772}
{"bond": "C-H", "radicals_formed": "CCc1[c]cc2ccc(-c3ccccc3)nc2c1 + hydrogen atom ([H])", "bond_dissociation_enthalpy_ev": 4.888}
{"bond": "C-H", "radicals_formed": "CCc1c[c]c2ccc(-c3ccccc3)nc2c1 + hydrogen atom ([H])", "bond_dissociation_enthalpy_ev": 4.883}
{"bond": "C-H", "radicals_formed": "CCc1ccc2[c]cc(-c3ccccc3)nc2c1 + hydrogen atom ([H])", "bond_dissociation_enthalpy_ev": 4.868}
{"bond": "C-H", "radicals_formed": "CCc1ccc2c[c]c(-c3ccccc3)nc2c1 + hydrogen atom ([H])", "bond_dissociation_enthalpy_ev": 4.838}
{"bond": "C-H", "radicals_formed": "CCc1ccc2ccc(-c3[c]cccc3)nc2c1 + hydrogen atom ([H])", "bond_dissociation_enthalpy_ev": 4.820}
{"bond": "C-H", "radicals_formed": "CCc1ccc2ccc(-c3c[c]ccc3)nc2c1 + hydrogen atom ([H])", "bond_dissociation_enthalpy_ev": 4.876}
{"bond": "C-H", "radicals_formed": "CCc1ccc2ccc(-c3cc[c]cc3)nc2c1 + hydrogen atom ([H])", "bond_dissociation_enthalpy_ev": 4.891}
{"bond": "C-H", "radicals_formed": "CCc1[c]c2nc(-c3ccccc3)ccc2cc1 + hydrogen atom ([H])", "bond_dissociation_enthalpy_ev": 4.976}

### O=S(=O)(CC1CC1)NCF

{"bond": "C-S", "radicals_formed": "O=[S](=O)NCF + [CH2]C1CC1", "bond_dissociation_enthalpy_ev": 3.244}
{"bond": "C-C", "radicals_formed": "[CH2]S(=O)(=O)NCF + [CH]1CC1", "bond_dissociation_enthalpy_ev": 4.453}
{"bond": "N-S", "radicals_formed": "O=[S](=O)CC1CC1 + [NH]CF", "bond_dissociation_enthalpy_ev": 3.283}
{"bond": "C-N", "radicals_formed": "[NH]S(=O)(=O)CC1CC1 + [CH2]F", "bond_dissociation_enthalpy_ev": 4.158}
{"bond": "C-F", "radicals_formed": "[CH2]NS(=O)(=O)CC1CC1 + fluorine atom ([F])", "bond_dissociation_enthalpy_ev": 4.942}
{"bond": "C-H", "radicals_formed": "O=S(=O)([CH]C1CC1)NCF + hydrogen atom ([H])", "bond_dissociation_enthalpy_ev": 4.251}
{"bond": "C-H", "radicals_formed": "O=S(=O)(C[C]1CC1)NCF + hydrogen atom ([H])", "bond_dissociation_enthalpy_ev": 4.686}
{"bond": "C-H", "radicals_formed": "O=S(=O)(CC1[CH]C1)NCF + hydrogen atom ([H])", "bond_dissociation_enthalpy_ev": 4.757}
{"bond": "N-H", "radicals_formed": "O=S(=O)(CC1CC1)[N]CF + hydrogen atom ([H])", "bond_dissociation_enthalpy_ev": 4.585}
{"bond": "C-H", "radicals_formed": "O=S(=O)(CC1CC1)N[CH]F + hydrogen atom ([H])", "bond_dissociation_enthalpy_ev": 4.365}

### O=C(O)c1cccc(C(=O)NCS)c1

{"bond": "C-O", "radicals_formed": "O=[C]c1cccc(C(=O)NCS)c1 + hydroxyl radical ([OH])", "bond_dissociation_enthalpy_ev": 4.761}
{"bond": "C-C", "radicals_formed": "O=[C]O + O=C(NCS)c1c[c]ccc1", "bond_dissociation_enthalpy_ev": 4.631}
{"bond": "C-C", "radicals_formed": "O=C(O)c1c[c]ccc1 + O=[C]NCS", "bond_dissociation_enthalpy_ev": 4.447}
{"bond": "C-N", "radicals_formed": "O=[C]c1cccc(C(=O)O)c1 + [NH]CS", "bond_dissociation_enthalpy_ev": 4.202}
{"bond": "C-N", "radicals_formed": "[NH]C(=O)c1cccc(C(=O)O)c1 + [CH2]S", "bond_dissociation_enthalpy_ev": 3.883}
{"bond": "C-S", "radicals_formed": "[CH2]NC(=O)c1cccc(C(=O)O)c1 + sulfanyl radical ([SH])", "bond_dissociation_enthalpy_ev": 2.966}
{"bond": "O-H", "radicals_formed": "[O]C(=O)c1cccc(C(=O)NCS)c1 + hydrogen atom ([H])", "bond_dissociation_enthalpy_ev": 4.765}
{"bond": "C-H", "radicals_formed": "O=C(O)c1[c]ccc(C(=O)NCS)c1 + hydrogen atom ([H])", "bond_dissociation_enthalpy_ev": 4.959}
{"bond": "C-H", "radicals_formed": "O=C(O)c1c[c]cc(C(=O)NCS)c1 + hydrogen atom ([H])", "bond_dissociation_enthalpy_ev": 4.915}
{"bond": "C-H", "radicals_formed": "O=C(NCS)c1[c]ccc(C(=O)O)c1 + hydrogen atom ([H])", "bond_dissociation_enthalpy_ev": 4.842}
{"bond": "N-H", "radicals_formed": "O=C(O)c1cccc(C(=O)[N]CS)c1 + hydrogen atom ([H])", "bond_dissociation_enthalpy_ev": 4.606}
{"bond": "C-H", "radicals_formed": "O=C(O)c1cccc(C(=O)N[CH]S)c1 + hydrogen atom ([H])", "bond_dissociation_enthalpy_ev": 3.986}
{"bond": "S-H", "radicals_formed": "O=C(O)c1cccc(C(=O)NC[S])c1 + hydrogen atom ([H])", "bond_dissociation_enthalpy_ev": 3.840}
{"bond": "C-H", "radicals_formed": "O=C(O)c1[c]c(C(=O)NCS)ccc1 + hydrogen atom ([H])", "bond_dissociation_enthalpy_ev": 4.857}